# Dissociation curves, computed (isolated molecules, molecules kept rigid in the shapes that they have in contact, zero with the same shapes far apart, ±0.4 kJ/mol)

## C1O[C@@H]1[C@@H]1CO1 and CCl, C···Cl

distance (Å): interaction energy (kJ/mol)
3.12: -11.3
3.32: -17.2
3.52: -18.6
3.72: -17.7
3.92: -15.9
4.22: -12.7
4.52: -9.8
5.02: -6.3
5.52: -4.1
6.52: -1.9
7.52: -1.1
9.52: -0.4

## NC(N)=O and BrBr, O···Br

2.18: -10.0
2.38: -27.5
2.58: -31.3
2.78: -29.2
2.98: -25.1
3.28: -18.6
3.58: -13.2
4.08: -7.4
4.58: -4.3
5.58: -1.4
6.58: -0.4
8.58: -0.1

## [OH3+] and O=S=O, H···O

1.04: -17.6
1.24: -96.6
1.44: -111.9
1.64: -104.6
1.84: -90.7
2.14: -69.8
2.44: -53.4
2.94: -35.8
3.44: -25.9
4.44: -15.5
5.44: -10.4
7.44: -5.9

## C=CC(C)=O and c1ccoc1, C···C

2.83: -7.3
3.03: -14.9
3.23: -16.6
3.43: -15.7
3.63: -13.7
3.93: -10.4
4.23: -7.7
4.73: -4.5
5.23: -2.6
6.23: -1.0
7.23: -0.4
9.23: -0.1

## N#CCO and CO, H···O

1.45: -16.7
1.65: -37.4
1.85: -41.8
2.05: -39.5
2.25: -34.7
2.55: -27.1
2.85: -20.5
3.35: -12.8
3.85: -8.1
4.85: -3.4
5.85: -1.6
7.85: -0.5

## Cc1ccccc1 and O=c1cc[nH]c(=O)[nH]1, C···H

2.02: -20.1
2.22: -32.3
2.42: -35.1
2.62: -33.5
2.82: -29.9
3.12: -24.0
3.42: -18.7
3.92: -12.1
4.42: -7.8
5.42: -3.5
6.42: -1.7
8.42: -0.6